**Computed enthalpies of isomers (isolated molecules, 298.15 K)**

**C5H10FNO (±0.8 kJ/mol)**

isomer: enthalpy above the lowest of these (kJ/mol)
NC[C@H]1C[C@@H](F)CO1: 4
NC[C@H]1C[C@H](F)CO1: 0

**C7H11NO2S (±2 kJ/mol)**

CC#CCNC(=O)C[S@](C)=O: 194
C=C(C)CC(=O)/N=C\[S@](C)=O: 193
C[C@H](CCC#N)OC(=O)CS: 0